# Computed enthalpies of isomers (gas phase, 298.15 K)

## C8H15ClO2Si (±0.2 kcal/mol)

isomer,relative enthalpy (kcal/mol)
C[Si](C)(C)/C=C/C(=O)OCCCl,0.0
C[Si](C)(C)/C=C\C(=O)OCCCl,0.7

## C15H19N3O3S (±0.9 kcal/mol)

isomer,relative enthalpy (kcal/mol)
CSc1cc(CCO)nc(C#N)c1C(=O)NC1CCOCC1,0.0
C=CN(c1cnc[nH]1)[C@@H](c1ccc(C)c(OC)c1)S(C)(=O)=O,25.0
CN[C@@H]1OCCC[C@@H]1C#CN(C=O)c1ccsc1NC(C)=O,39.0

## C16H27N5O (±0.9 kcal/mol)

isomer,relative enthalpy (kcal/mol)
CC(C)(C)C(=O)[C@@H]1CC[C@H]2CCNC[C@@H]2[C@H]1Nc1nc[nH]n1,0.0
C#CN(NC1CCN(/C=N/C2CCCCCC2)CC1)C(N)=O,58.2
CCO[C@@H]1C[C@@H]2[C@@H](N(C)C)C[C@]2(NCc2ccnnc2)CN1,65.9
NC[C@@H]1c2onnc2CCCCN1CC[C@@H]1CC[C@H]2C[C@H]2N1,74.1